# Calculated enthalpies of homolysis of COCC=NCC(=O)OC (gas phase, 298.15 K, ±0.02 eV)

bond: radicals formed; enthalpy of homolysis (eV)
C-O: COCC=NC[C]=O + C[O]; 4.342
C-H: [CH2]OC(=O)CN=CCOC + [H]; 4.322
C-H: COC[C]=NCC(=O)OC + [H]; 4.256
C-H: [CH2]OCC=NCC(=O)OC + [H]; 4.197
C-O: COCC=NCC([O])=O + [CH3]; 3.832
C-C: [CH2]OC + [CH]=NCC(=O)OC; 3.760
C-H: COCC=N[CH]C(=O)OC + [H]; 3.694
C-O: [CH3] + COC(=O)CN=CC[O]; 3.670
C-H: CO[CH]C=NCC(=O)OC + [H]; 3.592
C-C: [CH2]N=CCOC + CO[C]=O; 3.471
C-O: C[O] + [CH2]C=NCC(=O)OC; 3.199
C-N: COCC=[N] + [CH2]C(=O)OC; 3.011